Vibrations (computed, gas phase, harmonic):

CCO[C@H]1O[C@H](C(C)C)CC[C@@H](C(=O)Oc2cccs2)[C@@H]1C, C17H26O4S:

Vibrational wavenumbers, cm⁻¹: 18, 28, 33, 37, 54, 60, 89, 110, 118, 133, 145, 157, 162, 199, 219, 236, 247, 256, 259, 273, 297, 310, 314, 343, 347, 363, 390, 398, 430, 459, 490, 495, 503, 512, 569, 574, 604, 687, 696, 697, 749, 757, 796, 820, 822, 824, 855, 865, 876, 904, 910, 918, 928, 936, 971, 974, 992, 1007, 1031, 1056, 1058, 1072, 1093, 1099, 1110, 1122, 1136, 1139, 1156, 1164, 1166, 1189, 1191, 1194, 1208, 1225, 1242, 1268, 1276, 1288, 1305, 1316, 1337, 1345, 1362, 1365, 1369, 1384, 1401, 1403, 1403, 1405, 1410, 1413, 1418, 1420, 1424, 1446, 1478, 1483, 1491, 1494, 1497, 1498, 1505, 1508, 1512, 1520, 1521, 1537, 1583, 1796, 3003, 3009, 3010, 3022, 3031, 3034, 3036, 3037, 3039, 3047, 3052, 3068, 3075, 3084, 3096, 3100, 3106, 3114, 3125, 3128, 3130, 3132, 3142, 3221, 3236, 3252
Zero-point energy: 1079 kJ/mol
Entropy at 298.15 K (vibrations below 60 cm^-1 counted as 60): 666.4 J/(mol K)
Rotational constants (GHz): 0.550, 0.117, 0.104

CCO[C@H]1O[C@@H](C(C)C)CC[C@H](C(=O)Oc2cccs2)[C@H]1C, C17H26O4S:

Vibrational wavenumbers, cm⁻¹: 6, 19, 26, 35, 59, 62, 81, 87, 99, 116, 148, 158, 167, 190, 216, 223, 231, 246, 258, 277, 286, 299, 313, 320, 333, 359, 372, 394, 426, 474, 503, 526, 546, 561, 588, 602, 616, 691, 694, 730, 746, 754, 787, 800, 823, 844, 860, 862, 889, 907, 914, 915, 922, 931, 952, 975, 991, 1012, 1023, 1043, 1050, 1061, 1090, 1100, 1103, 1118, 1127, 1140, 1151, 1164, 1173, 1180, 1192, 1204, 1208, 1217, 1231, 1260, 1264, 1303, 1306, 1330, 1336, 1348, 1359, 1366, 1377, 1378, 1391, 1391, 1399, 1406, 1409, 1410, 1414, 1422, 1426, 1450, 1487, 1492, 1493, 1496, 1498, 1506, 1508, 1509, 1511, 1515, 1522, 1535, 1577, 1800, 2922, 2991, 3000, 3021, 3032, 3039, 3042, 3044, 3048, 3052, 3069, 3070, 3086, 3095, 3106, 3112, 3114, 3115, 3117, 3122, 3128, 3133, 3133, 3220, 3259, 3285
Zero-point energy: 1079 kJ/mol
Entropy at 298.15 K (vibrations below 60 cm^-1 counted as 60): 672.7 J/(mol K)
Rotational constants (GHz): 0.455, 0.123, 0.110

CCO[C@H]1O[C@H](F)[C@H](O)[C@](F)(S)[C@H]2CCNC[C@@]12O, C11H19F2NO4S:

Vibrational wavenumbers, cm⁻¹: 45, 48, 77, 92, 133, 147, 157, 180, 198, 215, 220, 229, 242, 250, 260, 289, 304, 309, 325, 346, 375, 385, 406, 423, 441, 464, 489, 504, 547, 578, 596, 626, 662, 702, 744, 788, 808, 813, 828, 860, 880, 902, 917, 934, 953, 966, 1013, 1036, 1053, 1066, 1079, 1091, 1108, 1118, 1121, 1132, 1158, 1172, 1188, 1198, 1213, 1219, 1228, 1247, 1269, 1290, 1309, 1331, 1340, 1344, 1360, 1373, 1385, 1391, 1397, 1398, 1414, 1417, 1425, 1431, 1450, 1459, 1487, 1497, 1500, 1504, 1505, 1516, 1524, 2694, 3020, 3027, 3033, 3041, 3045, 3049, 3055, 3070, 3081, 3101, 3105, 3109, 3122, 3124, 3133, 3535, 3714, 3778
Zero-point energy: 821 kJ/mol
Entropy at 298.15 K (vibrations below 60 cm^-1 counted as 60): 569.5 J/(mol K)
Rotational constants (GHz): 0.403, 0.371, 0.262